## Enthalpies of isomers of C14H17BrClN5O2, calculated (isolated molecules, 298.15 K, ±0.014 eV)

isomer: relative enthalpy (eV)
NC(=O)[C@]12C[C@](Cl)(Br)[C@H](C(=O)Nc3cnccn3)C[C@@H]1CCN2: 0.421
NC(=O)[C@]12C[C@](Cl)(Br)[C@@H](C(=O)Nc3cnccn3)C[C@@H]1CCN2: 0.405
NC(=O)[C@]12C[C@@](Cl)(Br)[C@H](C(=O)Nc3cnccn3)C[C@H]1CCN2: 0.150
NC(=O)[C@]12C[C@](Cl)(Br)[C@@H](C(=O)Nc3cnccn3)C[C@H]1CCN2: 0.000